## Isomers of C7H15F (calculated, gas phase, 298.15 K, from a machine-learned potential, ±1.5 kJ/mol)

| isomer | ΔH relative to the lowest isomer listed (kJ/mol) |
| --- | --- |
| C[C@@H](F)CC(C)(C)C | 0.0 |
| CC[C@@H](F)CC(C)C | 5.0 |
| CC(C)(C)CCCF | 16.3 |